## Isomers, calculated (isolated molecules, 298.15 K)

### C12H22OS (±3 kJ/mol)

isomer: relative enthalpy (kJ/mol)
CCO[C@]1(C)CC[C@@H]2CSCC[C@H]2C1: 0
C[C@H]1S[C@]2(C)CC[C@]2(O)[C@@H]1C(C)(C)C: 65
CS[C@H]1CCCC[C@H]2CCOC[C@@H]2C1: 69
CC[C@H]1C[C@]1(C=O)[C@@H](C)CCCSC: 122

### C8H12S (±0.8 kJ/mol)

C=C/C(=C/SC)C1CC1: 0
C=C/C(=C\SC)C1CC1: 1

### C6H10N2O (±0.8 kJ/mol)

C[C@](N)(C#N)C[C@@H]1CO1: 0
C[C@](N)(C#N)C[C@H]1CO1: 3

### C10H11ClO (±2 kJ/mol)

O=C[C@H](CCCl)c1ccccc1: 0
O=CCCCc1ccc(Cl)cc1: 3
O=C[C@H](CCl)Cc1ccccc1: 5